**Computed heats of reaction (gas phase, 298.15 K, ±3 kJ/mol)**

reaction: type | ΔH (kJ/mol) | ΔG (kJ/mol)
- CP(C)C(CO)OP(=O)(O)O + ClCl -> CP(C)C(Cl)(CO)OP(=O)(O)O + Cl: chlorination of a saturated carbon | -114 | -110
- CP(C)C(CO)OP(=O)(O)O + O -> CP(C)C(O)CO + O=P(O)(O)O: hydrolysis of the phosphate | 27 | 17
- CP(C)C(CO)OP(=O)(O)O + C -> CC(OP(=O)(O)O)P(C)C + CO: exchange of groups with methane | 40 | 27
- CP(C)C(CO)OP(=O)(O)O + C -> CCO + CP(C)COP(=O)(O)O: exchange of groups with methane | 42 | 26
- CP(C)C(CO)OP(=O)(O)O -> CP(C)C(C=O)OP(=O)(O)O + [H][H]: loss of hydrogen from the alcohol | 81 | 44
- CP(C)C(CO)OP(=O)(O)O + ClCl -> CP(C)C(OP(=O)(O)O)C(O)Cl + Cl: chlorination of a saturated carbon | -118 | -119
- CP(C)C(CO)OP(=O)(O)O -> C=C(OP(=O)(O)O)P(C)C + O: loss of water | 49 | -4
- CS(=O)(=O)C(CO)OP(=O)(O)O + ClCl -> CS(=O)(=O)C(Cl)(CO)OP(=O)(O)O + Cl: chlorination of a saturated carbon | -112 | -108
- CS(=O)(=O)C(CO)OP(=O)(O)O + ClCl -> CS(=O)(=O)C(OP(=O)(O)O)C(O)Cl + Cl: chlorination of a saturated carbon | -114 | -114
- CS(=O)(=O)C(CO)OP(=O)(O)O + O -> CS(=O)(=O)C(O)CO + O=P(O)(O)O: hydrolysis of the phosphate | 3 | -7
- CS(=O)(=O)C(CO)OP(=O)(O)O -> C=C(OP(=O)(O)O)S(C)(=O)=O + O: loss of water | 53 | 3
- CS(=O)(=O)C(CO)OP(=O)(O)O + C -> CC(OP(=O)(O)O)S(C)(=O)=O + CO: exchange of groups with methane | 27 | 16
- CS(=O)(=O)C(CO)OP(=O)(O)O + C -> CCO + CS(=O)(=O)COP(=O)(O)O: exchange of groups with methane | 32 | 18
- CS(=O)(=O)C(CO)OP(=O)(O)O -> CS(=O)(=O)C(C=O)OP(=O)(O)O + [H][H]: loss of hydrogen from the alcohol | 104 | 64
- CSC(O)COP(=O)(O)O -> CSC(=O)COP(=O)(O)O + [H][H]: loss of hydrogen from the alcohol | 41 | 3
- CSC(O)COP(=O)(O)O + O -> CSC(O)CO + O=P(O)(O)O: hydrolysis of the phosphate | 19 | 9
- CSC(O)COP(=O)(O)O + ClCl -> CSC(O)C(Cl)OP(=O)(O)O + Cl: chlorination of a saturated carbon | -111 | -108
- CSC(O)COP(=O)(O)O + ClCl -> O=P(O)(O)OCC(O)SCCl + Cl: chlorination of a saturated carbon | -113 | -110
- CSC(O)COP(=O)(O)O + OO -> CS(=O)C(O)COP(=O)(O)O + O: oxidation of the sulfur atom with hydrogen peroxide | -228 | -218
- CSC(O)COP(=O)(O)O + C -> CCOP(=O)(O)O + CSCO: exchange of groups with methane | 35 | 16
- CSC(O)COP(=O)(O)O -> CSC=COP(=O)(O)O + O: loss of water | 61 | 5
- CSC(O)COP(=O)(O)O + C -> COP(=O)(O)O + CSC(C)O: exchange of groups with methane | 32 | 13
- C[Si](C)(C)C(CO)OP(=O)(O)O -> C=C(OP(=O)(O)O)[Si](C)(C)C + O: loss of water | 42 | -8
- C[Si](C)(C)C(CO)OP(=O)(O)O + O -> C[Si](C)(C)C(O)CO + O=P(O)(O)O: hydrolysis of the phosphate | 29 | 18
- C[Si](C)(C)C(CO)OP(=O)(O)O + ClCl -> C[Si](C)(CCl)C(CO)OP(=O)(O)O + Cl: chlorination of a saturated carbon | -108 | -104
- C[Si](C)(C)C(CO)OP(=O)(O)O + C -> CCO + C[Si](C)(C)COP(=O)(O)O: exchange of groups with methane | 40 | 23
- C[Si](C)(C)C(CO)OP(=O)(O)O + ClCl -> C[Si](C)(C)C(Cl)(CO)OP(=O)(O)O + Cl: chlorination of a saturated carbon | -124 | -120
- C[Si](C)(C)C(CO)OP(=O)(O)O -> C[Si](C)(C)C(C=O)OP(=O)(O)O + [H][H]: loss of hydrogen from the alcohol | 72 | 35
- C[Si](C)(C)C(CO)OP(=O)(O)O + C -> CC(OP(=O)(O)O)[Si](C)(C)C + CO: exchange of groups with methane | 41 | 27
- C[Si](C)(C)C(O)COP(=O)(O)O + C -> CC(O)[Si](C)(C)C + COP(=O)(O)O: exchange of groups with methane | 45 | 23
- C[Si](C)(C)C(O)COP(=O)(O)O + C -> CCOP(=O)(O)O + C[Si](C)(C)CO: exchange of groups with methane | 41 | 19
- C[Si](C)(C)C(O)COP(=O)(O)O + O -> C[Si](C)(C)C(O)CO + O=P(O)(O)O: hydrolysis of the phosphate | 27 | 13
- C[Si](C)(C)C(O)COP(=O)(O)O + ClCl -> C[Si](C)(CCl)C(O)COP(=O)(O)O + Cl: chlorination of a saturated carbon | -102 | -99
- C[Si](C)(C)C(O)COP(=O)(O)O -> C[Si](C)(C)C=COP(=O)(O)O + O: loss of water | 33 | -23
- C[Si](C)(C)C(O)COP(=O)(O)O -> C[Si](C)(C)C(=O)COP(=O)(O)O + [H][H]: loss of hydrogen from the alcohol | 82 | 42
- C[Si](C)(C)C(O)COP(=O)(O)O + ClCl -> C[Si](C)(C)C(O)(Cl)COP(=O)(O)O + Cl: chlorination of a saturated carbon | -142 | -139
- Cc1ccc(C(CO)OP(=O)(O)O)cc1 + ClCl -> O=P(O)(O)OC(CO)c1ccc(CCl)cc1 + Cl: chlorination of a saturated carbon | -106 | -103
- Cc1ccc(C(CO)OP(=O)(O)O)cc1 + ClCl -> Cc1ccc(C(Cl)(CO)OP(=O)(O)O)cc1 + Cl: chlorination of a saturated carbon | -117 | -114
- Cc1ccc(C(CO)OP(=O)(O)O)cc1 + O -> Cc1ccc(C(O)CO)cc1 + O=P(O)(O)O: hydrolysis of the phosphate | 22 | 12
- Cc1ccc(C(CO)OP(=O)(O)O)cc1 + C -> Cc1ccc(C)cc1 + O=P(O)(O)OCCO: exchange of groups with methane | 21 | 10
- Cc1ccc(C(CO)OP(=O)(O)O)cc1 -> C=C(OP(=O)(O)O)c1ccc(C)cc1 + O: loss of water | 42 | -11
- Cc1ccc(C(CO)OP(=O)(O)O)cc1 + C -> CO + Cc1ccc(C(C)OP(=O)(O)O)cc1: exchange of groups with methane | 35 | 22
- Cc1ccc(C(CO)OP(=O)(O)O)cc1 -> Cc1ccc(C(C=O)OP(=O)(O)O)cc1 + [H][H]: loss of hydrogen from the alcohol | 89 | 51
- Cc1ccc(C(CO)OP(=O)(O)O)cc1 + O[N+](=O)[O-] -> Cc1ccc(C(CO)OP(=O)(O)O)cc1[N+](=O)[O-] + O: nitration of the aromatic ring with nitric acid | -112 | -102
- N#CC(O)COP(=O)(O)O + C -> CC#N + O=P(O)(O)OCCO: exchange of groups with methane | -3 | -10
- N#CC(O)COP(=O)(O)O -> N#CC=COP(=O)(O)O + O: loss of water | 43 | -14
- N#CC(O)COP(=O)(O)O -> N#CC(=O)COP(=O)(O)O + [H][H]: loss of hydrogen from the alcohol | 102 | 61
- N#CC(O)COP(=O)(O)O + ClCl -> N#CC(O)(Cl)COP(=O)(O)O + Cl: chlorination of a saturated carbon | -111 | -111
- N#CC(O)COP(=O)(O)O + O -> N#CC(O)CO + O=P(O)(O)O: hydrolysis of the phosphate | 20 | 8
- N#CC(O)COP(=O)(O)O + ClCl -> N#CC(O)C(Cl)OP(=O)(O)O + Cl: chlorination of a saturated carbon | -114 | -112
- N#CC(O)COP(=O)(O)O + O -> NC(=O)C(O)COP(=O)(O)O: addition of water to the C≡N bond | -98 | -51
- N#CC(O)COP(=O)(O)O + C -> CC(O)C#N + COP(=O)(O)O: exchange of groups with methane | 33 | 13
- N#CCC(CO)OP(=O)(O)O + C -> CC(CC#N)OP(=O)(O)O + CO: exchange of groups with methane | 23 | 9
- N#CCC(CO)OP(=O)(O)O -> C=C(CC#N)OP(=O)(O)O + O: loss of water | 43 | -7
- N#CCC(CO)OP(=O)(O)O + O -> N#CCC(O)CO + O=P(O)(O)O: hydrolysis of the phosphate | 10 | -1
- N#CCC(CO)OP(=O)(O)O + ClCl -> N#CC(Cl)C(CO)OP(=O)(O)O + Cl: chlorination of a saturated carbon | -91 | -92
- N#CCC(CO)OP(=O)(O)O -> N#CCC(C=O)OP(=O)(O)O + [H][H]: loss of hydrogen from the alcohol | 90 | 50
- N#CCC(CO)OP(=O)(O)O + O -> NC(=O)CC(CO)OP(=O)(O)O: addition of water to the C≡N bond | -96 | -45
- N#CCC(CO)OP(=O)(O)O + C -> C#N + CCC(CO)OP(=O)(O)O: exchange of groups with methane | 24 | 21
- N#CCC(CO)OP(=O)(O)O + ClCl -> N#CCC(OP(=O)(O)O)C(O)Cl + Cl: chlorination of a saturated carbon | -136 | -136